Enthalpies of isomers of C8H16S, calculated (isolated molecules, 298.15 K, ±0.19 kcal/mol)

isomer: relative enthalpy (kcal/mol)
CC[C@@H]1CC[C@@H](SC)C1: 0.1
CC[C@@H]1CC[C@H](SC)C1: 0.0